## Computed geometry (isolated molecules, Å, at the energy minimum)

29
C8H14N4OS2
H 2.494 -1.905 -0.754
H -3.250 -0.743 1.126
C 2.082 -1.181 -0.044
C -1.455 -1.027 -0.993
H -2.964 0.453 -0.962
H -1.610 -0.532 2.989
C -1.296 -0.394 1.956
H -1.620 2.183 -0.031
C -2.058 0.235 -0.374
H 1.983 -1.669 0.930
N 3.588 2.218 0.294
H -0.512 0.359 1.928
S -0.596 -1.988 1.461
O 0.823 -0.717 -0.481
H 1.539 1.673 0.149
C -0.248 -1.613 -0.281
H -2.234 -1.789 -1.012
C -2.469 0.017 1.079
C 2.561 1.326 0.171
S 4.652 -0.001 0.144
H 0.121 1.145 -1.901
N 4.754 1.685 0.300
C 2.962 0.019 0.076
H -1.169 -0.830 -2.028
N -0.663 1.749 -1.689
N -1.139 1.375 -0.404
H -2.895 0.947 1.469
H -1.373 1.596 -2.402
H -0.005 -2.590 -0.714

Structure: NN[C@@H]1CCS[C@H](OCc2cnns2)C1

43
C17H21N3OS
H 3.006 -2.541 -1.821
H -0.758 -4.546 2.304
C -2.225 -1.494 2.289
C 2.212 -1.800 -1.853
H -0.755 0.009 0.472
C -2.645 -0.328 1.436
N 0.707 0.509 -1.663
C 2.639 1.837 -1.121
C -0.045 1.632 -1.616
H 4.248 3.427 0.288
H 3.751 -0.408 -1.371
C -2.459 -1.466 3.665
H -2.609 0.579 2.043
H -3.345 0.961 -0.826
C -1.250 -3.652 2.663
C -1.596 -2.629 1.776
H 1.808 -1.750 -2.866
H -1.652 0.665 -2.600
H 1.411 -2.113 -1.184
O 3.984 1.756 -0.909
S -1.170 -2.849 0.094
C 4.643 2.975 -0.623
C -1.799 -0.137 0.182
H -3.690 -0.454 1.132
H 4.538 3.678 -1.452
C -2.289 1.098 -0.574
H -1.274 -1.251 -1.590
C 0.494 2.868 -1.333
C -1.874 -1.380 -0.691
N -2.145 -2.433 4.525
N 2.759 -0.531 -1.435
C -1.546 -3.511 4.007
H -2.933 -0.588 4.092
C 2.006 0.599 -1.416
H -0.133 3.747 -1.311
H -2.238 1.951 0.108
C -1.517 1.447 -1.852
H 5.690 2.729 -0.484
H -2.909 -1.583 -0.975
H -1.290 -4.298 4.704
H -1.937 2.365 -2.265
H 2.313 3.937 -0.867
C 1.874 2.974 -1.081

Structure: CNc1nc(CC[C@@H]2CSc3ccncc3C2)ccc1OC